Distorted molecules: calculated positions (Å) and forces (eV/Å, ±0.009); atoms in the order of the SMILES, hydrogens last

# CC/C=C\[C@@H](C=O)c1ccc(F)cc1

Energy above the relaxed shape: 7.061 eV

atom	x (Å)	y (Å)	z (Å)	Fx (eV/Å)	Fy (eV/Å)	Fz (eV/Å)
C1	-1.623	1.554	1.346	-3.308	-0.559	-3.917
C2	-1.360	2.173	-0.001	4.725	0.306	-2.775
C3	0.338	2.335	-0.006	-3.810	-0.700	-0.079
C4	1.183	1.521	-0.642	2.095	5.481	2.925
C5	0.799	0.399	-1.390	3.530	-2.064	1.043
C6	2.266	-0.071	-1.933	0.326	-1.561	-3.356
O7	3.433	0.307	-1.718	-4.014	-0.973	-0.021
C8	0.352	-0.743	-0.387	7.555	5.425	0.043
C9	-0.571	-1.442	-0.766	-12.492	-7.014	-5.609
C10	-1.111	-2.659	-0.034	-5.713	4.031	-8.310
C11	-0.482	-2.923	1.032	-2.720	-4.961	2.326
F12	-0.969	-3.935	1.777	0.333	-0.144	0.788
C13	0.625	-2.327	1.350	5.198	1.363	6.307
C14	1.066	-1.238	0.725	4.284	4.299	0.101
H15	-1.337	2.218	2.012	1.631	2.404	3.807
H16	-1.326	0.554	1.397	1.215	-1.164	0.335
H17	-2.688	1.493	1.361	-1.082	-0.062	0.699
H18	-1.449	1.336	-0.833	-0.831	2.272	1.246
H19	-1.679	3.341	-0.245	0.103	-3.487	0.632
H20	0.568	3.053	0.740	0.924	0.824	0.111
H21	2.293	1.900	-0.549	-2.033	-1.410	-0.212
H22	0.124	0.678	-2.198	-0.026	-0.946	-0.093
H23	2.007	-0.882	-2.842	1.213	1.432	2.069
H24	-1.318	-1.087	-1.828	2.444	-1.222	3.303
H25	-2.257	-3.006	-0.471	3.822	0.504	1.731
H26	1.036	-2.545	2.424	-0.390	0.052	-2.328
H27	2.078	-0.582	1.073	-2.978	-2.129	-0.764

# CC#C/C=C/C=C/C=C\N

Energy above the relaxed shape: 1.372 eV

atom	x (Å)	y (Å)	z (Å)	Fx (eV/Å)	Fy (eV/Å)	Fz (eV/Å)
C1	2.321	-2.640	-4.135	5.515	2.515	-0.108
C2	2.059	-1.645	-3.136	-0.533	-0.377	-0.531
C3	1.766	-0.767	-2.376	-0.444	0.933	1.392
C4	1.391	0.195	-1.365	1.203	-2.168	-2.897
C5	0.420	-0.026	-0.535	-0.980	3.712	3.376
C6	0.031	0.991	0.483	3.467	2.490	-1.884
C7	-0.911	0.868	1.396	-0.641	-0.780	-0.077
C8	-1.279	1.874	2.309	-3.215	-1.921	3.017
C9	-2.216	1.725	3.342	2.314	-0.822	-3.129
N10	-2.950	0.599	3.535	-1.566	-1.004	2.249
H11	1.854	-3.510	-4.064	-2.380	-3.510	0.537
H12	3.470	-2.895	-4.006	-2.034	0.262	-0.376
H13	2.268	-2.253	-5.132	-0.305	0.282	-0.516
H14	1.909	1.084	-1.424	0.935	1.895	0.328
H15	-0.174	-0.841	-0.478	-1.421	-2.900	-0.314
H16	0.662	2.030	0.485	-1.483	-2.552	-0.163
H17	-1.420	-0.079	1.349	-0.507	-0.260	0.368
H18	-0.835	2.779	2.343	1.645	2.685	-0.434
H19	-2.407	2.534	3.976	-0.334	0.981	0.844
H20	-3.380	0.513	4.492	0.738	0.027	-1.764
H21	-2.622	-0.293	3.180	0.025	0.511	0.079